A distorted molecule: computed positions (Å), displacements from the relaxed shape (Å), forces (eV/Å, ±0.009) and work on the way back, half of force times distance (eV); atoms in the order of the SMILES, hydrogens last

CC(C)(C)[C@H]1NC(=O)[C@H]1C(F)F

C1: at (1.052, 0.355, -1.239); moved by (0.008, -0.010, 0.066); force (-0.974, -0.891, -3.547); work (0.116)
C2: at (0.848, -0.425, 0.001); moved by (-0.069, -0.030, -0.013); force (4.318, 0.059, 0.324); work (0.152)
C3: at (2.127, -0.035, 0.842); moved by (-0.024, 0.063, -0.027); force (-0.625, -6.793, 1.601); work (0.228)
C4: at (0.897, -1.920, -0.257); moved by (0.053, -0.022, -0.011); force (-0.208, -0.529, 1.795); work (0.010)
C5: at (-0.273, -0.030, 0.812); moved by (0.023, -0.049, -0.039); force (-3.408, 2.196, 1.137); work (0.115)
N6: at (-0.364, 1.439, 1.177); moved by (-0.018, 0.004, -0.077); force (3.229, 0.932, 2.458); work (0.122)
C7: at (-1.657, 1.621, 1.007); moved by (0.018, 0.015, 0.039); force (-5.322, 0.978, -1.670); work (0.073)
O8: at (-2.540, 2.508, 1.181); moved by (-0.097, 0.003, 0.018); force (3.447, -2.366, 0.052); work (0.170)
C9: at (-1.787, 0.229, 0.324); moved by (-0.024, 0.028, -0.008); force (1.398, -0.905, -0.646); work (0.027)
C10: at (-2.102, 0.162, -1.170); moved by (0.011, -0.060, -0.042); force (-1.568, 4.900, 3.155); work (0.222)
F11: at (-1.930, -0.964, -1.688); moved by (-0.001, 0.044, -0.001); force (0.464, -4.359, -1.762); work (0.095)
F12: at (-3.444, 0.521, -1.260); moved by (-0.011, 0.013, -0.016); force (0.324, -0.447, -0.239); work (0.003)
H13: at (0.332, -0.046, -2.067); moved by (-0.003, -0.052, -0.018); force (1.151, 1.003, 1.228); work (0.039)
H14: at (2.061, 0.176, -1.667); moved by (0.019, -0.037, 0.049); force (-0.540, 0.091, 0.408); work (-0.003)
H15: at (0.929, 1.422, -1.117); moved by (0.025, -0.014, 0.043); force (-0.164, 0.188, 0.054); work (0.002)
H16: at (3.076, -0.452, 0.446); moved by (0.029, 0.018, 0.074); force (-0.713, 0.229, -0.237); work (0.017)
H17: at (2.254, 0.927, 1.018); moved by (-0.025, -0.048, -0.002); force (0.294, 4.522, 0.714); work (0.113)
H18: at (2.013, -0.616, 1.868); moved by (-0.069, -0.034, 0.023); force (0.308, 1.341, -1.633); work (0.052)
H19: at (0.908, -2.517, 0.716); moved by (0.087, -0.064, 0.023); force (0.001, 0.809, -1.182); work (0.039)
H20: at (1.717, -2.263, -0.867); moved by (-0.008, -0.041, -0.065); force (0.473, 0.288, -0.076); work (0.005)
H21: at (0.012, -2.163, -0.778); moved by (0.050, -0.002, 0.047); force (-1.091, -0.638, -0.587); work (0.040)
H22: at (-0.365, -0.623, 1.720); moved by (-0.044, 0.017, -0.003); force (0.303, -0.143, 0.023); work (0.008)
H23: at (0.155, 1.953, 1.930); moved by (-0.049, 0.023, -0.008); force (-0.375, -0.713, -1.159); work (-0.006)
H24: at (-2.353, -0.501, 0.845); moved by (0.127, -0.058, 0.007); force (-1.189, -0.311, 0.363); work (0.065)
H25: at (-1.578, 0.920, -1.704); moved by (-0.017, -0.028, 0.015); force (0.467, 0.554, -0.574); work (0.016)

Sum of the work: 1.722 eV. Energy above the relaxed shape: 1.686 eV